**Computed bond lengths and angles (isolated molecules, atoms numbered as in the SMILES, hydrogens last)**

C[P@@](CCCO)NS(=O)(=O)[C@@]1(N)CCN1C#N

bond: length (Å)
- C1-P2: 1.831
- P2-C3: 1.840
- C3-C4: 1.528
- C4-C5: 1.517
- C5-O6: 1.422
- P2-N7: 1.744
- N7-S8: 1.621
- S8=O9: 1.435
- S8=O10: 1.429
- S8-C11: 1.815
- C11-N12: 1.428
- C11-C13: 1.541
- C13-C14: 1.542
- C14-N15: 1.489
- N15-C16: 1.338
- C16#N17: 1.162
- N15-C11: 1.469
- C1-H18: 1.090
- C1-H19: 1.089
- C1-H20: 1.090
- C3-H21: 1.094
- C3-H22: 1.093
- C4-H23: 1.091
- C4-H24: 1.092
- C5-H25: 1.093
- C5-H26: 1.093
- O6-H27: 0.962
- N7-H28: 1.014
- N12-H29: 1.015
- N12-H30: 1.013
- C13-H31: 1.085
- C13-H32: 1.084
- C14-H33: 1.088
- C14-H34: 1.085

angle: value (degrees)
- C1-P2-C3: 97.5
- C1-P2-N7: 98.1
- C3-P2-N7: 99.1
- P2-C3-C4: 116.4
- C3-C4-C5: 114.3
- C4-C5-O6: 109.2
- P2-N7-S8: 125.7
- N7-S8-O9: 107.9
- N7-S8-O10: 109.9
- N7-S8-C11: 102.3
- O9-S8-O10: 120.5
- O9-S8-C11: 108.5
- O10-S8-C11: 106.2
- S8-C11-N12: 112.8

C[P@@](CCCO)NS(=O)(=O)[C@]1(N)CCN1C#N

bond: length (Å)
- C1-P2: 1.827
- P2-C3: 1.837
- C3-C4: 1.539
- C4-C5: 1.514
- C5-O6: 1.432
- P2-N7: 1.743
- N7-S8: 1.609
- S8=O9: 1.428
- S8=O10: 1.433
- S8-C11: 1.817
- C11-N12: 1.428
- C11-C13: 1.542
- C13-C14: 1.541
- C14-N15: 1.487
- N15-C16: 1.334
- C16#N17: 1.163
- N15-C11: 1.475
- C1-H18: 1.091
- C1-H19: 1.088
- C1-H20: 1.090
- C3-H21: 1.091
- C3-H22: 1.093
- C4-H23: 1.090
- C4-H24: 1.091
- C5-H25: 1.093
- C5-H26: 1.090
- O6-H27: 0.958
- N7-H28: 1.020
- N12-H29: 1.014
- N12-H30: 1.016
- C13-H31: 1.085
- C13-H32: 1.084
- C14-H33: 1.088
- C14-H34: 1.085

angle: value (degrees)
- C1-P2-C3: 99.4
- C1-P2-N7: 101.1
- C3-P2-N7: 96.0
- P2-C3-C4: 113.1
- C3-C4-C5: 112.9
- C4-C5-O6: 108.9
- P2-N7-S8: 123.5
- N7-S8-O9: 108.9
- N7-S8-O10: 107.6
- N7-S8-C11: 104.9
- O9-S8-O10: 121.3
- O9-S8-C11: 107.7
- O10-S8-C11: 105.3
- S8-C11-N12: 113.6

C=C[C@@H](N/C=C\c1ccncc1)[Si](C)(C)C

bond: length (Å)
- C1=C2: 1.334
- C2-C3: 1.495
- C3-N4: 1.465
- N4-C5: 1.381
- C5=C6: 1.349
- C6-C7: 1.459
- C7:C8: 1.400
- C8:C9: 1.389
- C9:N10: 1.334
- N10:C11: 1.338
- C11:C12: 1.386
- C3-Si13: 1.904
- Si13-C14: 1.863
- Si13-C15: 1.871
- Si13-C16: 1.864
- C12:C7: 1.400
- C1-H17: 1.080
- C1-H18: 1.082
- C2-H19: 1.085
- C3-H20: 1.101
- N4-H21: 1.009
- C5-H22: 1.083
- C6-H23: 1.081
- C8-H24: 1.081
- C9-H25: 1.083
- C11-H26: 1.083
- C12-H27: 1.082
- C14-H28: 1.091
- C14-H29: 1.090
- C14-H30: 1.091
- C15-H31: 1.091
- C15-H32: 1.092
- C15-H33: 1.091
- C16-H34: 1.091
- C16-H35: 1.091
- C16-H36: 1.090

angle: value (degrees)
- C1-C2-C3: 124.6
- C2-C3-N4: 110.6
- C2-C3-Si13: 109.9
- N4-C3-Si13: 109.6
- C3-N4-C5: 117.9
- N4-C5-C6: 127.4
- C5-C6-C7: 126.4
- C6-C7-C8: 123.6
- C6-C7-C12: 120.3
- C8-C7-C12: 116.1
- C7-C8-C9: 119.6
- C8-C9-N10: 124.3
- C9-N10-C11: 116.1
- N10-C11-C12: 124.1

C=C(C)[C@@H](O)CC(=O)Cc1ccc([N+](=O)[O-])cc1

bond: length (Å)
- C1=C2: 1.335
- C2-C3: 1.500
- C2-C4: 1.510
- C4-O5: 1.426
- C4-C6: 1.521
- C6-C7: 1.512
- C7=O8: 1.210
- C7-C9: 1.519
- C9-C10: 1.508
- C10:C11: 1.397
- C11:C12: 1.386
- C12:C13: 1.387
- C13-N14: 1.468
- N14=O15: 1.222
- N14-O16: 1.222
- C13:C17: 1.385
- C17:C18: 1.389
- C18:C10: 1.394
- C1-H19: 1.082
- C1-H20: 1.082
- C3-H21: 1.092
- C3-H22: 1.089
- C3-H23: 1.088
- C4-H24: 1.092
- O5-H25: 0.960
- C6-H26: 1.090
- C6-H27: 1.093
- C9-H28: 1.088
- C9-H29: 1.091
- C11-H30: 1.082
- C12-H31: 1.078
- C17-H32: 1.078
- C18-H33: 1.082

angle: value (degrees)
- C1-C2-C3: 122.6
- C1-C2-C4: 119.7
- C3-C2-C4: 117.6
- C2-C4-O5: 111.4
- C2-C4-C6: 112.8
- O5-C4-C6: 105.3
- C4-C6-C7: 112.5
- C6-C7-O8: 122.1
- C6-C7-C9: 116.7
- O8-C7-C9: 121.2
- C7-C9-C10: 108.8
- C9-C10-C11: 119.4
- C9-C10-C18: 121.3
- C11-C10-C18: 119.2

CC(=O)Nc1ccncc1NS(=O)(=O)CC(=O)Nc1nnno1

bond: length (Å)
- C1-C2: 1.504
- C2=O3: 1.222
- C2-N4: 1.369
- N4-C5: 1.408
- C5:C6: 1.397
- C6:C7: 1.382
- C7:N8: 1.337
- N8:C9: 1.327
- C9:C10: 1.400
- C10-N11: 1.417
- N11-S12: 1.619
- S12=O13: 1.432
- S12=O14: 1.421
- S12-C15: 1.789
- C15-C16: 1.517
- C16=O17: 1.208
- C16-N18: 1.381
- N18-C19: 1.364
- C19:N20: 1.305
- N20:N21: 1.366
- N21:N22: 1.243
- N22:O23: 1.456
- C10:C5: 1.397
- O23:C19: 1.313
- C1-H24: 1.089
- C1-H25: 1.089
- C1-H26: 1.084
- N4-H27: 1.006
- C6-H28: 1.082
- C7-H29: 1.082
- C9-H30: 1.081
- N11-H31: 1.025
- C15-H32: 1.091
- C15-H33: 1.087
- N18-H34: 1.016

angle: value (degrees)
- C1-C2-O3: 122.6
- C1-C2-N4: 113.8
- O3-C2-N4: 123.6
- C2-N4-C5: 130.6
- N4-C5-C6: 116.6
- N4-C5-C10: 126.1
- C6-C5-C10: 117.2
- C5-C6-C7: 119.9
- C6-C7-N8: 123.4
- C7-N8-C9: 116.7
- N8-C9-C10: 124.7
- C9-C10-N11: 118.5
- C9-C10-C5: 118.1
- N11-C10-C5: 123.4